Calculated geometry (gas phase, Å, at the energy minimum):

COC[C@H](N=O)P(C)C, C5H12NO2P:

Rotational constants (GHz): 2.158, 0.821, 0.692

21
C5H12NO2P
P 1.3565 -0.8355 -0.6975
N -0.5258 -0.6969 1.2808
C -0.8138 0.9087 -0.5040
H 2.6229 -2.8106 -0.1992
H 2.0420 -0.0833 1.5623
C -2.6592 2.3304 -0.5190
H -0.5445 1.1471 -1.5396
H 1.3820 -2.5870 1.0495
H -1.0355 -1.2329 -0.6914
H -3.7354 2.3273 -0.3773
H 2.1811 1.2054 0.3492
C 2.3137 0.1403 0.5330
H -0.2895 1.6082 0.1588
H -2.2019 3.0174 0.1989
O -0.9505 -1.7863 1.5987
C -0.4064 -0.5057 -0.1714
H -2.4291 2.6747 -1.5318
O -2.2057 1.0109 -0.3161
H 3.3677 -0.0920 0.3815
H 0.9431 -3.2199 -0.5472
C 1.5881 -2.5203 -0.0181

COC[C@H](N=O)SC, C4H9NO2S:

Rotational constants (GHz): 3.074, 0.977, 0.789

17
C4H9NO2S
H -2.7223 1.0975 -1.6939
H 3.8504 0.1724 0.6824
C 3.0536 -0.5519 0.5469
O 1.8781 0.1719 0.2559
N -0.7218 0.8045 1.2219
H 2.9359 -1.1373 1.4627
O -1.0937 1.9517 1.1448
H -3.9913 0.0112 -1.0914
H 3.3141 -1.2268 -0.2736
H -0.2924 0.9857 -0.8518
H 0.6430 -1.3685 0.8707
H -3.2038 1.1460 0.0207
H 0.9281 -1.2721 -0.8838
S -1.8758 -0.8062 -0.4840
C -0.4319 0.1983 -0.1097
C 0.7847 -0.6820 0.0276
C -3.0549 0.5055 -0.8453

COC[C@H](N=O)c1ccco1, C7H9NO3:

Rotational constants (GHz): 2.004, 0.673, 0.555

20
C7H9NO3
H 2.3321 2.2639 -1.8601
H 3.6214 1.1101 -2.2694
H 0.4729 1.4377 -0.6401
H 3.3803 1.6094 -0.5806
H 0.6028 -1.6057 -0.4146
H -2.9170 1.3012 2.2301
C -1.6011 -1.5715 1.3100
C -2.4271 0.4193 1.8627
O 2.0125 0.2745 -1.3828
C -0.9711 -0.6046 0.5949
O -1.4694 0.6225 0.9198
N -0.6462 -0.5943 -1.7967
C 0.0667 -0.6579 -0.4607
C 2.8785 1.3781 -1.5249
C 1.0194 0.5151 -0.4173
H -1.4086 -2.6278 1.2484
C -2.5521 -0.9000 2.1419
H 1.4548 0.6070 0.5840
H -3.2316 -1.3407 2.8488
O -0.6173 -1.6366 -2.3935

COC[C@H](N=O)c1cccs1, C7H9NO2S:

Rotational constants (GHz): 1.993, 0.549, 0.534

20
C7H9NO2S
C -2.1299 0.9909 2.7145
S 0.7380 -1.9270 -0.8212
C -0.3520 0.6287 -0.4336
N -1.5343 0.4599 -1.3908
H -0.0782 1.6786 -0.5321
H -1.1477 -0.6915 1.0611
H -2.6421 0.0250 2.7288
H 2.0459 1.2461 -1.8929
H 3.6102 -0.7442 -2.6326
C 1.8529 0.2061 -1.6770
H 0.1937 0.3330 1.6121
C 2.2101 -2.0794 -1.6789
C 2.6939 -0.8663 -2.0771
O -1.6372 1.2810 1.4258
C 0.7529 -0.2112 -0.9776
H 2.6396 -3.0532 -1.8410
O -2.3487 -0.3357 -1.0103
H -2.8335 1.7751 2.9756
H -1.3204 0.9718 3.4504
C -0.7131 0.3124 0.9968

COC[C@H](S)N=O, C3H7NO2S:

Rotational constants (GHz): 3.007, 1.549, 1.242

14
C3H7NO2S
O 0.7917 -0.1955 0.2583
N -1.0446 1.9668 0.2379
O -0.3247 2.8358 -0.1592
H 2.4661 -1.0094 1.0386
H -2.2370 0.6083 -0.7760
C 1.4071 -1.2396 0.9808
H 0.9968 -1.3122 1.9917
C -0.5916 -0.3975 0.1314
H 1.2711 -2.1987 0.4730
H -1.0673 -0.4180 1.1193
S -0.4872 0.9374 -2.3182
H 0.7884 1.0011 -1.9226
C -1.1620 0.7592 -0.6696
H -0.8066 -1.3375 -0.3855

COCC[C@H](CC#N)N=O, C6H10N2O2:

Rotational constants (GHz): 2.074, 0.907, 0.706

20
C6H10N2O2
N -1.3132 -0.5249 -2.3665
H 2.2548 0.9038 0.1576
O -1.6366 -1.9758 2.5584
H -2.3976 -1.4468 0.4219
H -1.7860 0.1843 0.6766
H 1.5766 2.6285 -1.4277
C 0.8359 -0.3850 1.1298
H 0.5423 1.5017 -2.3493
H 1.6809 -0.9483 1.5260
C -1.4314 -0.6106 -1.2194
H -0.1704 2.9276 -1.5665
C -0.2858 -1.3756 0.8185
C 0.5902 2.1583 -1.4773
N -0.5222 -2.0879 2.1166
H 0.1068 -2.1590 0.1645
O 0.3186 1.4374 -0.2926
C 1.2862 0.4395 -0.0583
H 0.5033 0.3004 1.9123
H 1.4069 -0.1883 -0.9500
C -1.5593 -0.7792 0.2254